Reaction enthalpies from bond strengths (calculated, gas phase, 298.15 K, bond dissociation enthalpies in kJ/mol, ±2 kJ/mol):

C[Si](C)(C)C(=C[SiH3])C1CC1 + hydrogen bromide (Br) → bromocyclopropane (BrC1CC1) + C[Si](C)(C)C=C[SiH3]
Broken: C-C in C[Si](C)(C)C(=C[SiH3])C1CC1 405.3, Br-H in hydrogen bromide (Br) 364.7
Formed: C-Br in bromocyclopropane (BrC1CC1) 324.3, C-H in C[Si](C)(C)C=C[SiH3] 414.1
ΔH = 770.0 - 738.4 = 31.6 kJ/mol